**Vibrations (computed, isolated molecules, harmonic)**

**O=C(N[C@@H]1CCC[C@@H]2CCC[C@@H]2S1)n1ccnc1, C13H19N3OS**

Vibrational wavenumbers, cm⁻¹: 18, 32, 36, 64, 74, 121, 149, 174, 189, 239, 255, 269, 283, 298, 343, 373, 396, 417, 466, 497, 529, 547, 597, 611, 651, 662, 684, 709, 714, 772, 780, 843, 864, 866, 879, 888, 891, 901, 909, 934, 945, 967, 993, 1012, 1028, 1039, 1050, 1091, 1095, 1104, 1128, 1134, 1157, 1167, 1193, 1201, 1209, 1228, 1246, 1251, 1269, 1283, 1301, 1305, 1321, 1327, 1337, 1352, 1354, 1357, 1359, 1371, 1388, 1400, 1408, 1423, 1485, 1490, 1494, 1496, 1502, 1512, 1519, 1534, 1561, 1777, 3003, 3026, 3030, 3035, 3036, 3044, 3051, 3064, 3079, 3080, 3096, 3097, 3100, 3108, 3117, 3262, 3282, 3287, 3641
Zero-point energy: 828.6 kJ/mol
Entropy at 298.15 K (vibrations below 60 cm^-1 counted as 60): 540.9 J/(mol K)
Rotational constants (GHz): 0.966, 0.177, 0.174

**O=C(N[C@@H]1CCC[C@H]2CCC[C@H]2S1)n1ccnc1, C13H19N3OS**

Vibrational wavenumbers, cm⁻¹: 20, 33, 44, 65, 80, 116, 157, 168, 183, 234, 258, 274, 288, 299, 355, 372, 392, 426, 483, 488, 519, 550, 582, 609, 612, 662, 690, 703, 711, 771, 783, 861, 866, 866, 872, 889, 895, 909, 915, 937, 950, 973, 1003, 1025, 1028, 1040, 1055, 1088, 1100, 1105, 1117, 1128, 1154, 1160, 1193, 1206, 1211, 1219, 1251, 1252, 1276, 1283, 1300, 1310, 1324, 1327, 1337, 1351, 1353, 1357, 1360, 1364, 1393, 1397, 1405, 1410, 1487, 1490, 1496, 1497, 1502, 1512, 1514, 1521, 1560, 1776, 3007, 3029, 3030, 3033, 3041, 3043, 3047, 3059, 3069, 3075, 3088, 3097, 3100, 3107, 3114, 3262, 3284, 3289, 3634
Zero-point energy: 828.4 kJ/mol
Entropy at 298.15 K (vibrations below 60 cm^-1 counted as 60): 540.7 J/(mol K)
Rotational constants (GHz): 0.963, 0.175, 0.156